Vibrations (calculated, isolated molecules, harmonic)

C#CC[C@@H](CC=O)C(F)F, C7H8F2O

Vibrational wavenumbers, cm⁻¹: 46, 70, 88, 130, 159, 181, 223, 298, 346, 357, 430, 455, 564, 626, 646, 661, 702, 756, 861, 889, 943, 982, 1078, 1096, 1111, 1141, 1169, 1223, 1258, 1288, 1331, 1366, 1398, 1405, 1424, 1450, 1462, 1492, 1781, 2173, 2942, 3032, 3070, 3076, 3082, 3101, 3122, 3462
Zero-point energy: 358.6 kJ/mol
Entropy at 298.15 K (vibrations below 60 cm^-1 counted as 60): 425.2 J/(mol K)
Rotational constants (GHz): 1.402, 1.076, 0.749

C#CC[C@@H](CC=O)CC(C)=O, C9H12O2

Vibrational wavenumbers, cm⁻¹: 28, 52, 58, 114, 117, 135, 180, 197, 214, 270, 339, 342, 362, 447, 465, 512, 624, 642, 653, 705, 730, 801, 828, 887, 911, 958, 971, 984, 1018, 1072, 1118, 1154, 1193, 1212, 1245, 1264, 1297, 1359, 1380, 1391, 1404, 1416, 1426, 1455, 1459, 1475, 1486, 1488, 1765, 1777, 2172, 2928, 3018, 3041, 3046, 3048, 3053, 3079, 3083, 3101, 3116, 3164, 3463
Zero-point energy: 494.6 kJ/mol
Entropy at 298.15 K (vibrations below 60 cm^-1 counted as 60): 465.9 J/(mol K)
Rotational constants (GHz): 1.212, 0.842, 0.617

C#CC[C@@H](CC=O)C[N+](=O)[O-], C7H9NO3

Vibrational wavenumbers, cm⁻¹: 28, 49, 66, 86, 129, 162, 187, 194, 298, 342, 356, 377, 475, 587, 635, 650, 663, 708, 728, 786, 840, 888, 915, 952, 976, 990, 1078, 1113, 1151, 1217, 1234, 1256, 1320, 1346, 1355, 1386, 1412, 1419, 1424, 1457, 1487, 1490, 1610, 1780, 2173, 2945, 3025, 3055, 3062, 3089, 3097, 3114, 3172, 3460
Zero-point energy: 405.5 kJ/mol
Entropy at 298.15 K (vibrations below 60 cm^-1 counted as 60): 450.6 J/(mol K)
Rotational constants (GHz): 1.299, 0.808, 0.602

C#CC[C@@H](CC=O)SC, C7H10OS

Vibrational wavenumbers, cm⁻¹: 67, 70, 91, 116, 134, 187, 194, 245, 284, 336, 378, 421, 495, 528, 649, 660, 692, 740, 825, 890, 945, 978, 984, 1015, 1043, 1091, 1112, 1200, 1224, 1280, 1306, 1346, 1363, 1368, 1422, 1472, 1478, 1483, 1498, 1780, 2173, 2930, 3038, 3046, 3048, 3056, 3102, 3109, 3138, 3147, 3461
Zero-point energy: 398.6 kJ/mol
Entropy at 298.15 K (vibrations below 60 cm^-1 counted as 60): 433.3 J/(mol K)
Rotational constants (GHz): 1.778, 0.938, 0.693

C#CC[C@@H](CF)CC=O, C7H9FO

Vibrational wavenumbers, cm⁻¹: 59, 82, 96, 136, 182, 189, 242, 317, 336, 352, 504, 592, 646, 656, 694, 754, 834, 908, 934, 960, 997, 1018, 1085, 1133, 1162, 1216, 1248, 1271, 1315, 1337, 1394, 1407, 1414, 1427, 1458, 1487, 1526, 1778, 2176, 2934, 3030, 3046, 3058, 3068, 3072, 3092, 3137, 3463
Zero-point energy: 378.1 kJ/mol
Entropy at 298.15 K (vibrations below 60 cm^-1 counted as 60): 411.5 J/(mol K)
Rotational constants (GHz): 1.905, 1.170, 0.816

C#CCC[C@@H](C)CC=O, C8H12O

Vibrational wavenumbers, cm⁻¹: 42, 57, 103, 156, 166, 185, 255, 273, 315, 353, 398, 420, 565, 645, 650, 684, 712, 798, 858, 893, 936, 951, 975, 1014, 1049, 1136, 1148, 1161, 1224, 1243, 1272, 1315, 1360, 1378, 1393, 1406, 1417, 1423, 1451, 1483, 1491, 1502, 1524, 1783, 2174, 2915, 3006, 3020, 3027, 3039, 3052, 3059, 3073, 3093, 3108, 3133, 3464
Zero-point energy: 470.9 kJ/mol
Entropy at 298.15 K (vibrations below 60 cm^-1 counted as 60): 421.0 J/(mol K)
Rotational constants (GHz): 2.702, 0.852, 0.768